Bonds broken and formed, calculated (gas phase, 298.15 K, bond dissociation enthalpies in kcal/mol, ±0.6 kcal/mol)

O=C(O)C1CCCC(c2ccccc2)N1 + ClCl -> O=C(O)C1CCC(Cl)C(c2ccccc2)N1 + Cl; broken C-H in O=C(O)C1CCCC(c2ccccc2)N1 100.9, Cl-Cl in ClCl 57.8; formed C-Cl in O=C(O)C1CCC(Cl)C(c2ccccc2)N1 86.9, H-Cl in Cl 103.0; ΔH 158.7 - 189.9 = -31.2 kcal/mol

CC(=O)CC(=O)C[N+](=O)[O-] + F -> O=C(F)C[N+](=O)[O-] + CC(C)=O; broken C-C in CC(=O)CC(=O)C[N+](=O)[O-] 79.9, F-H in F 136.3; formed C-F in O=C(F)C[N+](=O)[O-] 118.2, C-H in CC(C)=O 96.4; ΔH 216.2 - 214.6 = 1.6 kcal/mol